Geometry (calculated, isolated molecules, Å, at the energy minimum)

35
C13H18O3S
C -2.167 0.793 -0.333
S 1.715 -2.293 -1.451
C 0.948 0.763 -0.715
C 2.057 0.438 -1.717
H 3.586 -1.052 -2.096
C -3.490 0.284 0.038
H 1.389 0.793 0.283
C 0.881 -1.826 1.099
H 0.566 -2.195 3.656
H 1.639 0.363 -2.725
H -2.389 2.326 1.154
C -1.977 2.231 0.149
C -0.516 2.682 0.148
O 1.680 -1.091 1.627
H 3.238 -0.784 -0.382
H 1.179 2.828 -1.155
O 0.325 -2.877 1.711
H -2.100 0.775 -1.426
C 0.345 2.141 -0.998
O -1.175 -0.083 0.188
C 2.795 -0.845 -1.375
H -5.555 -0.455 0.611
C 0.767 -3.079 3.058
H -0.407 -2.436 -0.465
C 0.407 -1.727 -0.333
H 1.834 -3.288 3.075
C -4.590 -0.103 0.343
H -0.501 3.772 0.130
H 2.772 1.265 -1.722
C -0.106 -0.341 -0.715
H -0.511 -0.435 -1.732
H -0.216 2.130 -1.939
H 0.203 -3.929 3.424
H -2.577 2.870 -0.503
H -0.049 2.382 1.087

Structure: C#C[C@H]1CCC[C@@H]2CCS[C@@H](C(=O)OC)[C@H]2O1

31
C10H16N2O2S
H 0.281 1.208 -2.785
H 0.438 -2.290 0.932
C 0.958 -1.435 0.505
C -0.178 1.355 -1.804
C -2.581 -1.011 1.248
H 2.006 -1.701 0.381
S 2.418 0.242 2.106
H -2.178 1.213 -0.972
N 0.353 0.930 0.600
H 1.674 1.543 3.745
C -1.646 0.950 -1.890
O 2.743 -0.735 3.097
C -1.771 -0.549 -2.129
H -2.131 1.501 -2.696
O 3.296 0.509 1.012
H -3.175 -0.903 2.122
C 0.360 -0.978 -0.830
H 0.163 -0.358 2.266
H 1.799 2.359 2.275
C 0.614 0.538 -0.797
C -1.911 -1.153 0.254
H -0.647 1.018 0.739
N 2.196 1.659 2.889
C -1.134 -1.340 -0.978
H -0.075 2.414 -1.562
H -1.184 -2.407 -1.210
H -1.254 -0.815 -3.055
H 0.882 -1.432 -1.674
C 0.819 -0.189 1.415
H -2.815 -0.841 -2.240
H 1.680 0.699 -0.966

Structure: C#C[C@H]1CCC[C@H]2N[C@H](S(N)(=O)=O)C[C@@H]12

31
C10H16N2O2S
H 1.165 -1.838 0.139
C -0.795 0.372 -1.656
H -0.631 0.839 -2.628
H -2.882 -0.040 -2.002
H -0.855 -2.812 -0.595
H -3.071 -1.857 -0.310
H -1.422 -3.439 3.527
H -0.989 1.185 -0.953
H -2.411 -0.407 0.420
C -2.208 -1.192 -0.311
C 1.586 0.798 0.532
O 1.659 2.679 2.348
O 0.058 2.930 0.462
C -0.972 -1.990 0.119
H 2.565 0.559 0.949
C -1.987 -0.575 -1.686
N 2.536 3.249 0.112
C 0.485 -0.345 -1.239
H 2.441 0.334 -1.260
S 1.332 2.517 0.964
N 1.542 0.632 -0.917
H 0.747 -0.475 2.101
C 0.315 -1.155 0.055
C -1.289 -3.033 2.555
C -1.144 -2.578 1.448
H -1.819 -1.371 -2.418
H -0.442 0.500 1.241
H 0.824 -0.981 -2.059
C 0.476 -0.077 1.128
H 2.199 3.627 -0.761
H 2.986 3.943 0.692

Structure: C#C[C@H]1CCC[C@H]2N[C@@H](S(N)(=O)=O)C[C@@H]12

31
C10H16N2O2S
C -0.237 1.002 2.368
H -1.418 -1.661 0.437
C -2.501 0.492 -0.650
C 0.407 -0.376 2.429
C 1.443 -0.970 -1.086
C -1.551 0.942 1.600
S 2.133 0.121 -2.323
H -0.218 -1.036 3.036
O 1.811 -0.416 -3.605
O 3.481 0.358 -1.919
H 2.523 -0.483 0.592
H -0.405 1.374 3.378
H -0.570 1.161 -0.274
H -4.385 0.504 -1.911
C -0.062 -1.266 -1.236
C -3.502 0.495 -1.323
N 1.351 1.548 -2.201
H -0.526 -0.682 -2.030
H 0.804 -2.085 1.202
H 1.443 1.964 -1.285
N 1.585 -0.370 0.231
H 0.438 1.704 1.874
H 2.035 -1.883 -1.217
H -0.202 -2.312 -1.494
C -1.289 0.466 0.169
C 0.566 -1.020 1.061
H -2.245 0.252 2.088
H 0.404 1.523 -2.551
C -0.658 -0.936 0.143
H -2.034 1.919 1.574
H 1.381 -0.329 2.921

Structure: C#C[C@H]1CCC[C@@H]2N[C@H](S(N)(=O)=O)C[C@H]12

42
C15H24O2S
C -1.186 1.841 1.062
C -1.863 0.221 -1.705
H 0.835 -0.967 -2.653
H -3.257 0.318 -0.087
C 1.567 -0.633 0.059
H 2.106 0.010 2.533
C -0.799 -0.605 -0.958
H -1.721 3.842 4.169
H 3.159 -1.442 -1.080
O 1.184 -0.140 -2.291
C 1.538 -0.919 2.419
H -0.031 -4.280 -0.949
H -1.821 2.947 -0.689
H 0.030 -3.084 0.346
H 2.294 0.146 0.327
H -3.081 2.683 0.488
H 1.839 -3.015 -2.106
C -1.404 2.615 2.288
H 1.639 1.846 -1.014
H -1.094 -0.737 0.077
C 0.621 1.526 -0.781
H -0.008 1.981 -1.544
C 1.733 -3.052 -1.020
C 0.622 0.008 -0.996
C 0.259 2.075 0.592
H -3.617 1.394 -1.416
H 0.826 -1.002 3.236
H 2.277 -3.941 -0.694
C -2.240 2.200 -0.009
C 2.410 -1.826 -0.388
O 0.791 -0.911 1.223
H 2.961 -2.146 0.498
H -2.493 -0.464 -2.277
H 0.417 3.156 0.560
H 2.232 -1.761 2.468
C -2.801 1.016 -0.796
C 0.257 -3.257 -0.705
H -1.300 0.790 1.332
C -1.569 3.270 3.287
H -1.386 0.865 -2.444
H 0.937 1.690 1.355
S -0.862 -2.259 -1.717

Structure: C#C[C@H]1CCC[C@H]2SCCC[C@H](OC)[C@]2(O)CC1

42
C15H24O2S
O -1.734 0.940 -2.069
H 1.919 1.525 1.098
H -1.820 1.988 1.925
C -0.981 0.460 0.678
C -2.869 0.352 -2.661
H -0.148 2.273 1.531
H 0.987 -1.093 2.145
C -0.464 0.947 3.196
C 1.808 -2.039 -2.100
C 1.660 -0.253 2.330
H -2.430 -2.109 4.059
H -3.348 -0.350 -1.971
C 1.370 -0.016 -0.268
H 1.178 0.247 4.367
C 0.159 -0.266 -2.971
H -0.900 -0.558 1.064
H 2.700 -1.443 -2.299
C 0.697 -1.691 -3.077
C -1.874 -1.238 3.812
H 1.079 -1.849 -4.089
H 2.086 -3.088 -2.204
H 0.965 0.469 -3.015
H -1.190 -0.943 -1.429
C -1.249 -0.243 3.540
C -0.714 -0.007 -1.742
H 2.555 -0.696 2.767
H -0.466 -0.079 -3.846
H -0.725 1.718 3.925
H 1.990 0.319 -1.100
S 1.386 -1.835 -0.354
C 2.063 0.446 1.016
H -3.562 1.154 -2.898
H -0.529 2.328 -1.203
H -2.616 -0.180 -3.582
C -0.855 1.493 1.811
H 1.561 1.631 3.360
C -0.011 0.604 -0.509
C 1.037 0.672 3.372
H 3.131 0.292 0.859
O 0.269 1.972 -0.797
H -0.130 -2.392 -2.937
H -1.987 0.539 0.267

Structure: C#C[C@H]1CCC[C@H]2SCCC[C@H](OC)[C@@]2(O)CC1